Computed acidities (isolated molecules, 298.15 K, from a machine-learned potential, ±0.5 kcal/mol)

O=C(O)C(=S)CCCl:

| ion formed | atom | deprotonation enthalpy (kcal/mol) |
| --- | --- | --- |
| O=C([O-])C(=S)CCCl | O | 327.4 |

O=C(O)CC(=S)CBr:

| ion formed | atom | deprotonation enthalpy (kcal/mol) |
| --- | --- | --- |
| O=C(O)[CH-]C(=S)CBr | C | 323.0 |
| O=C([O-])CC(=S)CBr | O | 328.9 |

O=[N+]([O-])CC(=S)S:

| ion formed | atom | deprotonation enthalpy (kcal/mol) |
| --- | --- | --- |
| O=[N+]([O-])CC(=S)[S-] | S | 314.9 |
| O=[N+]([O-])[CH-]C(=S)S | C | 316.0 |